**Reaction energies (computed, isolated molecules, 298.15 K, ±3 kJ/mol)**

reaction: heat of reaction (kJ/mol) | Gibbs energy of reaction (kJ/mol)
- O=C(O)CNC(=O)NCO + CN (methylamine) ⇌ CNC(=O)CNC(=O)NCO + O (water): -36.0 | -32.1
- O=C(O)CNC(=O)NCO + C (methane) ⇌ CCNC(=O)NCO + O=CO (formic acid): 34.4 | 25.9
- O=C(O)CNC(=O)NCO + C (methane) ⇌ CC(=O)O (acetic acid) + CNC(=O)NCO: 12.2 | -0.2
- O=C(O)CNC(=O)NCO + CO (methanol) ⇌ COC(=O)CNC(=O)NCO + O (water): -23.9 | -18.7
- O=Cc1cscc1Cc1ccccc1 + ClCl (chlorine) ⇌ O=Cc1cscc1C(Cl)c1ccccc1 + Cl (hydrogen chloride): -117.3 | -113.2
- O=Cc1cscc1Cc1ccccc1 + O[N+](=O)[O-] (nitric acid) ⇌ O=Cc1cscc1Cc1ccc([N+](=O)[O-])cc1 + O (water): -128.8 | -120.6
- O=Cc1cscc1Cc1ccccc1 + C (methane) ⇌ Cc1ccccc1 (toluene) + Cc1cscc1C=O: 12.8 | -0.3
- O=Cc1cscc1Cc1ccccc1 + O (water) ⇌ OC(O)c1cscc1Cc1ccccc1: -16.4 | 32.4
- NC(C=O)C(=O)O + C (methane) ⇌ CC=O (acetaldehyde) + NCC(=O)O (glycine): 18.0 | 4.2
- NC(C=O)C(=O)O + C (methane) ⇌ C=O (formaldehyde) + CC(N)C(=O)O (alanine): 43.2 | 34.9
- NC(C=O)C(=O)O + ClCl (chlorine) ⇌ NC(Cl)(C=O)C(=O)O + Cl (hydrogen chloride): -116.1 | -115.5
- NC(C=O)C(=O)O + CO (methanol) ⇌ COC(O)C(N)C(=O)O: -60.8 | -8.6
- COC(C)N=O + C (methane) ⇌ CC (ethane) + COCN=O: 31.9 | 28.5
- COC(C)N=O + ClCl (chlorine) ⇌ CC(N=O)OCCl + Cl (hydrogen chloride): -132.3 | -129.9
- COC(C)N=O + ClCl (chlorine) ⇌ COC(CCl)N=O + Cl (hydrogen chloride): -105.3 | -104.1